**Tautomeric equilibria, computed (gas phase, 298.15 K, ±1.7 kJ/mol)**

| tautomer A | tautomer B | ΔH (A to B) (kJ/mol) | ΔG (A to B) (kJ/mol) |
| --- | --- | --- | --- |
| O=C1CC(C2CC2)CCN1[N+](=O)[O-] | O=[N+]([O-])N1CCC(C2CC2)C=C1O | 55 | 57 |
| NC(=O)CC(=O)NCO | NC(=O)C=C(O)NCO | 36 | 39 |
| NC(=O)CC(=O)NCO | NC(=O)CC(O)=NCO | 61 | 60 |
| NC(=O)CC(=O)NCO | NC(O)=CC(O)=NCO | 91 | 96 |
| NC(=O)CC(=O)NCO | N=C(O)CC(O)=NCO | 110 | 113 |